Reaction energies (calculated, isolated molecules, 298.15 K, from a machine-learned potential, ±3 kJ/mol)

reaction: type; reaction enthalpy (kJ/mol); Gibbs energy of reaction (kJ/mol)
CC(C)C(N)C(=O)OCC(C)(C)C + chlorine (ClCl) → CC(C)C(N)C(=O)OC(Cl)C(C)(C)C + hydrogen chloride (Cl): chlorination of a saturated carbon; -129.1; -126.3
CC(C)C(N)C(=O)OCC(C)(C)C + methane (C) → CC(N)C(=O)OCC(C)(C)C + propane (CCC): exchange of groups with methane; 18.0; 6.8
CC(C)C(N)C(=O)OCC(C)(C)C + methane (C) → isobutane (CC(C)C) + CCOC(=O)C(N)C(C)C: exchange of groups with methane; 22.6; 11.6
CC(C)C(N)C(=O)OCC(C)(C)C + chlorine (ClCl) → CC(C)(C)COC(=O)C(N)C(C)(C)Cl + hydrogen chloride (Cl): chlorination of a saturated carbon; -135.0; -129.8
CC(C)C(N)C(=O)OCC(C)(C)C + water (O) → CC(C)(C)CO + CC(C)C(N)C(=O)O: hydrolysis of the C(=O)-O bond; 22.1; 14.6